Effects of one substituent, computed (gas phase):

Length of the C-C bond

substituent: molecule | length of the C-C bond (Å)
aminomethyl: C#CCC(=O)N(C)CCN | 1.528
bromo: C#CCC(=O)N(C)CBr | 1.526
hydroxy: C#CCC(=O)N(C)CO | 1.525
vinyl: C#CCC(=O)N(C)CC=C | 1.529
isopropyl: C#CCC(=O)N(C)CC(C)C | 1.530

substituent: molecule | length of the C-C bond (Å)
dimethylamino: CCNC(=O)CN(C)C | 1.521
methyl: CCNC(=O)CC | 1.515
acetyl: CCNC(=O)CC(C)=O | 1.525
cyano: CCNC(=O)CC#N | 1.531
azido: CCNC(=O)CN=[N+]=[N-] | 1.517

Length of the C:O bond

substituent: molecule | length of the C:O bond (Å)
aminomethyl: NCc1cc(F)on1 | 1.324
chloro: Fc1cc(Cl)no1 | 1.324
dimethylamino: CN(C)c1cc(F)on1 | 1.317
isopropyl: CC(C)c1cc(F)on1 | 1.321
methoxy: COc1cc(F)on1 | 1.323